Isomers, calculated (isolated molecules, 298.15 K)

C17H18N2O2S (±0.014 eV)

isomer,relative enthalpy (eV)
O=C(O[C@H]1CCC[C@H]2CCS[C@@H]21)c1ccc2cncnc2c1,0.000
O=C(O[C@H]1CCC[C@H]2CCS[C@H]21)c1ccc2cncnc2c1,0.011
O=C(O[C@H]1CCC[C@@H]2CCS[C@@H]21)c1ccc2cncnc2c1,0.013
O=C(O[C@H]1CCC[C@@H]2CCS[C@H]21)c1ccc2cncnc2c1,0.040

C11H24 (±0.02 eV)

isomer,relative enthalpy (eV)
CC(C)CC[C@H](C)C(C)(C)C,0.000
CCCCCCCC(C)(C)C,0.012

C8H12FNO (±0.009 eV)

isomer,relative enthalpy (eV)
O=C1N[C@H](CF)[C@H]1C1CCC1,0.000
O=C1N[C@H](CF)[C@@H]1C1CCC1,0.050

C2H5FN2O2 (±0.014 eV)

isomer,relative enthalpy (eV)
NN[C@H](F)C(=O)O,0.000
O=[N+]([O-])CNCF,2.229
CN(CF)[N+](=O)[O-],2.849
CONC(=O)NF,3.022

C15H17NO (±0.012 eV)

isomer,relative enthalpy (eV)
O[C@H](c1cccc2ccccc12)[C@H]1CCCN1,0.000
O[C@H](c1cccc2ccccc12)[C@@H]1CCCN1,0.004

C16H14N2O4S2 (±0.04 eV)

isomer,relative enthalpy (eV)
NS(=O)(=O)c1cccc2cccc(NS(=O)(=O)c3ccccc3)c12,0.000
C#CCCOc1cc(/C=N/c2c(NC(C)=O)csc2C(=O)O)cs1,1.666

C5H10N2O2 (±0.008 eV)

isomer,relative enthalpy (eV)
COC/C=N/CC(N)=O,0.000
COC/C=N\CC(N)=O,0.052

C11H22ClNO4 (±0.012 eV)

isomer,relative enthalpy (eV)
CCO[C@H]1[C@H](COCO)[C@@H](CCO)C[C@]1(N)Cl,0.000
CCO[C@H]1[C@H](COCO)[C@@H](CCO)C[C@@]1(N)Cl,0.027
CCO[C@H]1[C@H](COCO)[C@H](CCO)C[C@]1(N)Cl,0.116
CCO[C@H]1[C@H](COCO)[C@H](CCO)C[C@@]1(N)Cl,0.201